## Enthalpies of homolysis, computed (isolated molecules, 298.15 K, ±0.019 eV)

### NCCC=C=O

{"bond": "C-N", "radicals_formed": "amino radical ([NH2]) + [CH2]CC=C=O", "enthalpy_of_homolysis_ev": 3.760}
{"bond": "C-C", "radicals_formed": "[CH2]N + [CH2]C=C=O", "enthalpy_of_homolysis_ev": 3.108}
{"bond": "C-C", "radicals_formed": "[CH2]CN + [CH]=C=O", "enthalpy_of_homolysis_ev": 4.034}
{"bond": "N-H", "radicals_formed": "[NH]CCC=C=O + hydrogen atom ([H])", "enthalpy_of_homolysis_ev": 4.335}
{"bond": "C-H", "radicals_formed": "N[CH]CC=C=O + hydrogen atom ([H])", "enthalpy_of_homolysis_ev": 3.978}
{"bond": "C-H", "radicals_formed": "NC[CH]C=C=O + hydrogen atom ([H])", "enthalpy_of_homolysis_ev": 3.894}
{"bond": "C-H", "radicals_formed": "NCC[C]=C=O + hydrogen atom ([H])", "enthalpy_of_homolysis_ev": 4.384}

### O=C=C(Br)CCO

{"bond": "C-Br", "radicals_formed": "O=C=[C]CCO + bromine atom ([Br])", "enthalpy_of_homolysis_ev": 2.810}
{"bond": "C-C", "radicals_formed": "O=C=[C]Br + [CH2]CO", "enthalpy_of_homolysis_ev": 3.974}
{"bond": "C-C", "radicals_formed": "[CH2]C(Br)=C=O + [CH2]O", "enthalpy_of_homolysis_ev": 3.292}
{"bond": "C-O", "radicals_formed": "[CH2]CC(Br)=C=O + hydroxyl radical ([OH])", "enthalpy_of_homolysis_ev": 4.112}
{"bond": "C-H", "radicals_formed": "O=C=C(Br)[CH]CO + hydrogen atom ([H])", "enthalpy_of_homolysis_ev": 3.855}
{"bond": "C-H", "radicals_formed": "O=C=C(Br)C[CH]O + hydrogen atom ([H])", "enthalpy_of_homolysis_ev": 4.128}
{"bond": "O-H", "radicals_formed": "[O]CCC(Br)=C=O + hydrogen atom ([H])", "enthalpy_of_homolysis_ev": 4.565}

### O=C=C(CCl)CBr

{"bond": "C-C", "radicals_formed": "O=C=[C]CBr + [CH2]Cl", "enthalpy_of_homolysis_ev": 3.923}
{"bond": "C-Cl", "radicals_formed": "[CH2]C(=C=O)CBr + chlorine atom ([Cl])", "enthalpy_of_homolysis_ev": 3.232}
{"bond": "C-C", "radicals_formed": "O=C=[C]CCl + [CH2]Br", "enthalpy_of_homolysis_ev": 3.989}
{"bond": "C-Br", "radicals_formed": "[CH2]C(=C=O)CCl + bromine atom ([Br])", "enthalpy_of_homolysis_ev": 2.653}
{"bond": "C-H", "radicals_formed": "O=C=C([CH]Cl)CBr + hydrogen atom ([H])", "enthalpy_of_homolysis_ev": 3.983}
{"bond": "C-H", "radicals_formed": "O=C=C([CH]Br)CCl + hydrogen atom ([H])", "enthalpy_of_homolysis_ev": 4.033}

### O=C=C(CS)CC(=O)O

{"bond": "C-C", "radicals_formed": "O=C=[C]CC(=O)O + [CH2]S", "enthalpy_of_homolysis_ev": 3.685}
{"bond": "C-S", "radicals_formed": "[CH2]C(=C=O)CC(=O)O + sulfanyl radical ([SH])", "enthalpy_of_homolysis_ev": 2.827}
{"bond": "C-C", "radicals_formed": "O=C=[C]CS + [CH2]C(=O)O", "enthalpy_of_homolysis_ev": 3.768}
{"bond": "C-C", "radicals_formed": "[CH2]C(=C=O)CS + O=[C]O", "enthalpy_of_homolysis_ev": 3.560}
{"bond": "C-O", "radicals_formed": "O=[C]CC(=C=O)CS + hydroxyl radical ([OH])", "enthalpy_of_homolysis_ev": 4.729}
{"bond": "C-H", "radicals_formed": "O=C=C([CH]S)CC(=O)O + hydrogen atom ([H])", "enthalpy_of_homolysis_ev": 3.811}
{"bond": "S-H", "radicals_formed": "O=C=C(C[S])CC(=O)O + hydrogen atom ([H])", "enthalpy_of_homolysis_ev": 3.795}
{"bond": "C-H", "radicals_formed": "O=C=C([CH]C(=O)O)CS + hydrogen atom ([H])", "enthalpy_of_homolysis_ev": 3.565}
{"bond": "O-H", "radicals_formed": "[O]C(=O)CC(=C=O)CS + hydrogen atom ([H])", "enthalpy_of_homolysis_ev": 4.764}